Conformers (calculated, gas phase, atoms numbered as in the SMILES, hydrogens last, ±0.4 kJ/mol)

COCOc1cccc(SC)c1:

conformer  shape                                                                     energy above the lowest (kJ/mol)
1          C1-O2-C3-O4 64°; O2-C3-O4-C5 74°; C3-O4-C5-C6 168°; C8-C9-S10-C11 -180°   0.00
2          C1-O2-C3-O4 -65°; O2-C3-O4-C5 -75°; C3-O4-C5-C6 14°; C8-C9-S10-C11 -179°  0.23
3          C1-O2-C3-O4 65°; O2-C3-O4-C5 73°; C3-O4-C5-C6 168°; C8-C9-S10-C11 135°    3.65
4          C1-O2-C3-O4 -64°; O2-C3-O4-C5 -73°; C3-O4-C5-C6 11°; C8-C9-S10-C11 -57°   5.23

CC(C)(C)CS(=O)(=O)c1cc(Oc2csnn2)n[nH]1:

conformer  shape                                                                                             energy above the lowest (kJ/mol)
1          C1-C2-C5-S6 -57°; C2-C5-S6-O7 73°; C5-S6-C9-C10 75°; C10-C11-O12-C13 176°; C11-O12-C13-C14 -1°    0.00
2          C1-C2-C5-S6 -51°; C2-C5-S6-O7 -34°; C5-S6-C9-C10 63°; C10-C11-O12-C13 -178°; C11-O12-C13-C14 -3°  0.15
3          C1-C2-C5-S6 171°; C2-C5-S6-O7 -74°; C5-S6-C9-C10 76°; C10-C11-O12-C13 174°; C11-O12-C13-C14 2°    0.16
4          C1-C2-C5-S6 -53°; C2-C5-S6-O7 -169°; C5-S6-C9-C10 62°; C10-C11-O12-C13 177°; C11-O12-C13-C14 0°   0.16
5          C1-C2-C5-S6 71°; C2-C5-S6-O7 -37°; C5-S6-C9-C10 60°; C10-C11-O12-C13 -37°; C11-O12-C13-C14 156°   2.89

COC(=O)c1nc(O[C@@H]2CCCCS2)nc(C(F)(F)C#N)n1:

conformer  shape                                                                                                           energy above the lowest (kJ/mol)
1          C1-O2-C3-O4 0°; O2-C3-C5-N6 169°; N6-C7-O8-C9 -171°; C7-O8-C9-C10 -162°; N15-C16-C17-F18 -155°; O8 on C9 axial  0.00
2          C1-O2-C3-O4 0°; O2-C3-C5-N6 -166°; N6-C7-O8-C9 -2°; C7-O8-C9-C10 -82°; N15-C16-C17-F18 40°; O8 on C9 axial      2.83
3          C1-O2-C3-O4 0°; O2-C3-C5-N6 -170°; N6-C7-O8-C9 179°; C7-O8-C9-C10 -83°; N15-C16-C17-F18 162°; O8 on C9 axial    3.29
4          C1-O2-C3-O4 0°; O2-C3-C5-N6 35°; N6-C7-O8-C9 179°; C7-O8-C9-C10 -84°; N15-C16-C17-F18 36°; O8 on C9 axial       5.87
5          C1-O2-C3-O4 0°; O2-C3-C5-N6 177°; N6-C7-O8-C9 1°; C7-O8-C9-C10 -85°; N15-C16-C17-F18 160°; O8 on C9 equatorial  12.98